Conformers (calculated, gas phase, atoms numbered as in the SMILES, hydrogens last, ±0.4 kJ/mol)

Cc1ccc(CC(=O)/C=C(\O)Cl)cc1:

{"conformer": "1", "shape": "C4-C5-C6-C7 65°; C5-C6-C7-O8 -107°; C6-C7-C9-C10 -178°; C9-C10-O11-H23 0°; hydrogen bond O11-H···O8 1.59 Å", "delta_e_kj_per_mol": 0.0}
{"conformer": "2", "shape": "C4-C5-C6-C7 -112°; C5-C6-C7-O8 -108°; C6-C7-C9-C10 -178°; C9-C10-O11-H23 0°; hydrogen bond O11-H···O8 1.59 Å", "delta_e_kj_per_mol": 0.1}
{"conformer": "3", "shape": "C4-C5-C6-C7 -113°; C5-C6-C7-O8 -126°; C6-C7-C9-C10 180°; C9-C10-O11-H23 0°; hydrogen bond O11-H···O8 1.59 Å", "delta_e_kj_per_mol": 0.2}
{"conformer": "4", "shape": "C4-C5-C6-C7 95°; C5-C6-C7-O8 168°; C6-C7-C9-C10 -178°; C9-C10-O11-H23 0°; hydrogen bond O11-H···O8 1.55 Å", "delta_e_kj_per_mol": 0.5}

Cc1ccc(CC(=O)/C=C(\O)N(C)C)cc1:

{"conformer": "1", "shape": "C4-C5-C6-C7 -91°; C5-C6-C7-O8 -178°; C6-C7-C9-C10 180°; C9-C10-O11-H25 1°; C9-C10-N12-C13 3°; hydrogen bond O11-H···O8 1.45 Å", "delta_e_kj_per_mol": 0.0}
{"conformer": "2", "shape": "C4-C5-C6-C7 89°; C5-C6-C7-O8 -179°; C6-C7-C9-C10 180°; C9-C10-O11-H25 0°; C9-C10-N12-C13 179°; hydrogen bond O11-H···O8 1.45 Å", "delta_e_kj_per_mol": 0.1}
{"conformer": "3", "shape": "C4-C5-C6-C7 -91°; C5-C6-C7-O8 -177°; C6-C7-C9-C10 180°; C9-C10-O11-H25 1°; C9-C10-N12-C13 3°; hydrogen bond O11-H···O8 1.45 Å", "delta_e_kj_per_mol": 0.1}
{"conformer": "4", "shape": "C4-C5-C6-C7 -108°; C5-C6-C7-O8 -83°; C6-C7-C9-C10 -176°; C9-C10-O11-H25 -1°; C9-C10-N12-C13 -2°; hydrogen bond O11-H···O8 1.48 Å", "delta_e_kj_per_mol": 3.1}
{"conformer": "5", "shape": "C4-C5-C6-C7 -112°; C5-C6-C7-O8 -97°; C6-C7-C9-C10 -175°; C9-C10-O11-H25 0°; C9-C10-N12-C13 -6°; hydrogen bond O11-H···O8 1.49 Å", "delta_e_kj_per_mol": 3.3}

Cc1ccc(CC(=O)/C=C(/O)[S@](C)=O)cc1:

{"conformer": "1", "shape": "C4-C5-C6-C7 -72°; C5-C6-C7-O8 106°; C6-C7-C9-C10 -173°; C9-C10-O11-H25 -175°; C9-C10-S12-C13 -81°; hydrogen bond O11-H···O14 1.69 Å", "delta_e_kj_per_mol": 0.0}
{"conformer": "2", "shape": "C4-C5-C6-C7 63°; C5-C6-C7-O8 -115°; C6-C7-C9-C10 -170°; C9-C10-O11-H25 -175°; C9-C10-S12-C13 -82°; hydrogen bond O11-H···O14 1.69 Å", "delta_e_kj_per_mol": 0.6}
{"conformer": "3", "shape": "C4-C5-C6-C7 -71°; C5-C6-C7-O8 7°; C6-C7-C9-C10 -171°; C9-C10-O11-H25 -175°; C9-C10-S12-C13 -82°; hydrogen bond O11-H···O14 1.68 Å", "delta_e_kj_per_mol": 4.8}

Cc1ccc(CC(=O)/C=C(\O)S)cc1:

{"conformer": "1", "shape": "C4-C5-C6-C7 -110°; C5-C6-C7-O8 -105°; C6-C7-C9-C10 -178°; C9-C10-O11-H23 0°; C9-C10-S12-H24 -179°; hydrogen bond O11-H···O8 1.59 Å", "delta_e_kj_per_mol": 0.0}
{"conformer": "2", "shape": "C4-C5-C6-C7 68°; C5-C6-C7-O8 -119°; C6-C7-C9-C10 179°; C9-C10-O11-H23 0°; C9-C10-S12-H24 -180°; hydrogen bond O11-H···O8 1.59 Å", "delta_e_kj_per_mol": 0.1}
{"conformer": "3", "shape": "C4-C5-C6-C7 -66°; C5-C6-C7-O8 123°; C6-C7-C9-C10 -179°; C9-C10-O11-H23 0°; C9-C10-S12-H24 180°; hydrogen bond O11-H···O8 1.58 Å", "delta_e_kj_per_mol": 0.1}
{"conformer": "4", "shape": "C4-C5-C6-C7 -115°; C5-C6-C7-O8 -98°; C6-C7-C9-C10 -178°; C9-C10-O11-H23 0°; C9-C10-S12-H24 -180°; hydrogen bond O11-H···O8 1.58 Å", "delta_e_kj_per_mol": 0.2}
{"conformer": "5", "shape": "C4-C5-C6-C7 -110°; C5-C6-C7-O8 -126°; C6-C7-C9-C10 180°; C9-C10-O11-H23 0°; C9-C10-S12-H24 -1°; hydrogen bond O11-H···O8 1.59 Å", "delta_e_kj_per_mol": 2.6}